Calculated positions (Å), a molecule relaxed and distorted. Atoms in the order of the SMILES, hydrogens last

O=C(CCO)[C@H]1CO1

36.4 kJ/mol higher:
atom x y z
O1 1.258 -0.555 1.220
C2 0.540 -0.490 0.242
C3 0.209 0.807 -0.446
C4 0.789 1.999 0.293
O5 0.262 2.117 1.600
C6 -0.053 -1.749 -0.306
C7 -1.509 -1.851 -0.475
O8 -0.655 -1.676 -1.598
H9 -0.875 0.900 -0.531
H10 0.587 0.749 -1.470
H11 1.879 1.922 0.320
H12 0.528 2.916 -0.231
H13 0.629 1.385 2.102
H14 0.446 -2.539 -0.121
H15 -2.132 -1.001 -0.231
H16 -1.970 -2.826 -0.391

Relaxed:
atom x y z
O1 1.258 -0.555 1.220
C2 0.540 -0.490 0.242
C3 0.209 0.807 -0.446
C4 0.789 1.999 0.293
O5 0.262 2.117 1.600
C6 -0.053 -1.749 -0.306
C7 -1.509 -1.851 -0.475
O8 -0.655 -1.676 -1.598
H9 -0.875 0.900 -0.531
H10 0.587 0.749 -1.470
H11 1.879 1.922 0.320
H12 0.528 2.916 -0.231
H13 0.629 1.385 2.102
H14 0.515 -2.647 -0.096
H15 -2.132 -1.001 -0.231
H16 -1.970 -2.826 -0.391